Isomers of C8H13NO3, computed (isolated molecules, 298.15 K, machine-learned potential, ±0.5 kcal/mol)

isomer: enthalpy above the lowest of these (kcal/mol)
NC[C@@H]1C[C@@H](C(=O)O)CCC1=O: 0.0
CC(=O)N[C@@H]1C[C@@H](O)CCC1=O: 0.5
CC[C@@H]1C(=O)NC(=O)[C@H]1COC: 3.3
CO[C@@H]1C(=O)NC(=O)[C@H]1C(C)C: 4.8
CO[C@@H]1C[C@@H](C(N)=O)CCC1=O: 12.8
CC(=O)O[C@@H]1C(=O)N[C@H]1C(C)C: 14.4